## Conformers (computed, isolated molecules, atoms numbered as in the SMILES, hydrogens last, machine-learned potential, ±0.1 kcal/mol)

### COC(=O)C[C@]1(Cl)CO[C@H](Cl)[C@](O)(CO)C1

| conformer | shape | energy above the lowest (kcal/mol) |
| --- | --- | --- |
| 1 | C1-O2-C3-O4 -1°; O2-C3-C5-C6 -124°; C3-C5-C6-Cl7 55°; C10-C12-O13-H25 65°; C10-C12-C14-O15 58°; C5 on C6 equatorial; Cl7 on C6 axial; Cl11 on C10 axial; O13 on C12 axial; C14 on C12 equatorial | 0.00 |
| 2 | C1-O2-C3-O4 2°; O2-C3-C5-C6 118°; C3-C5-C6-Cl7 -58°; C10-C12-O13-H25 68°; C10-C12-C14-O15 58°; C5 on C6 equatorial; Cl7 on C6 axial; Cl11 on C10 axial; O13 on C12 axial; C14 on C12 equatorial | 0.24 |
| 3 | C1-O2-C3-O4 -2°; O2-C3-C5-C6 -62°; C3-C5-C6-Cl7 -51°; C10-C12-O13-H25 77°; C10-C12-C14-O15 171°; C5 on C6 equatorial; Cl7 on C6 axial; Cl11 on C10 axial; O13 on C12 axial; C14 on C12 equatorial | 0.96 |
| 4 | C1-O2-C3-O4 -2°; O2-C3-C5-C6 -81°; C3-C5-C6-Cl7 -62°; C10-C12-O13-H25 77°; C10-C12-C14-O15 171°; C5 on C6 equatorial; Cl7 on C6 axial; Cl11 on C10 axial; O13 on C12 axial; C14 on C12 equatorial | 1.21 |
| 5 | C1-O2-C3-O4 -1°; O2-C3-C5-C6 -122°; C3-C5-C6-Cl7 55°; C10-C12-O13-H25 68°; C10-C12-C14-O15 -84°; C5 on C6 equatorial; Cl7 on C6 axial; Cl11 on C10 axial; O13 on C12 axial; C14 on C12 equatorial | 1.22 |

### COC(=O)C[C@]1(Cl)CO[C@@H](Cl)[C@@](O)(CO)C1

| conformer | shape | energy above the lowest (kcal/mol) |
| --- | --- | --- |
| 1 | C1-O2-C3-O4 -2°; O2-C3-C5-C6 -54°; C3-C5-C6-Cl7 -49°; C10-C12-O13-H25 80°; C10-C12-C14-O15 -62°; C5 on C6 axial; Cl7 on C6 equatorial; Cl11 on C10 axial; O13 on C12 axial; C14 on C12 equatorial; hydrogen bond O13-H···O15 2.12 Å | 0.00 |
| 2 | C1-O2-C3-O4 -1°; O2-C3-C5-C6 -57°; C3-C5-C6-Cl7 -55°; C10-C12-O13-H25 161°; C10-C12-C14-O15 -162°; C5 on C6 axial; Cl7 on C6 equatorial; Cl11 on C10 axial; O13 on C12 axial; C14 on C12 equatorial; hydrogen bond O13-H···O15 2.10 Å | 0.31 |
| 3 | C1-O2-C3-O4 -1°; O2-C3-C5-C6 165°; C3-C5-C6-Cl7 -178°; C10-C12-O13-H25 98°; C10-C12-C14-O15 -89°; C5 on C6 equatorial; Cl7 on C6 axial; Cl11 on C10 equatorial; O13 on C12 equatorial; C14 on C12 axial; hydrogen bond O13-H···O15 1.99 Å | 1.07 |
| 4 | C1-O2-C3-O4 2°; O2-C3-C5-C6 123°; C3-C5-C6-Cl7 -56°; C10-C12-O13-H25 -33°; C10-C12-C14-O15 85°; C5 on C6 axial; Cl7 on C6 equatorial; Cl11 on C10 axial; O13 on C12 axial; C14 on C12 equatorial | 3.16 |
| 5 | C1-O2-C3-O4 -1°; O2-C3-C5-C6 170°; C3-C5-C6-Cl7 -180°; C10-C12-O13-H25 162°; C10-C12-C14-O15 -178°; C5 on C6 equatorial; Cl7 on C6 axial; Cl11 on C10 equatorial; O13 on C12 equatorial; C14 on C12 axial; hydrogen bond O13-H···O15 2.19 Å | 4.26 |